## Computed reaction enthalpies from bond strengths (gas phase, 298.15 K, bond dissociation enthalpies in kJ/mol, from a machine-learned potential, ±3 kJ/mol)

N#Cc1cccc(C(=O)OCCN)c1 + N (ammonia) -> NCCN + N#Cc1cccc(C(=O)O)c1: ΔH 8 kJ/mol
  broken: C-O in N#Cc1cccc(C(=O)OCCN)c1 385, N-H in N (ammonia) 449
  formed: C-N in NCCN 363, O-H in N#Cc1cccc(C(=O)O)c1 463